# Reaction enthalpies from bond strengths, computed (isolated molecules, 298.15 K, bond dissociation enthalpies in kcal/mol, ±0.5 kcal/mol)

CC(=O)CC(C)CS(C)(=O)=O + N (ammonia) → CN (methylamine) + CC(=O)CCCS(C)(=O)=O: ΔH 12.4 kcal/mol
  broken: C-C in CC(=O)CC(C)CS(C)(=O)=O 86.4, N-H in N (ammonia) 107.2
  formed: C-N in CN (methylamine) 84.2, C-H in CC(=O)CCCS(C)(=O)=O 97.0

CC(=O)C=CCCN + Cl (hydrogen chloride) → CCl (chloromethane) + NCCC=CC=O: ΔH 13.1 kcal/mol
  broken: C-C in CC(=O)C=CCCN 83.9, Cl-H in Cl (hydrogen chloride) 103.0
  formed: C-Cl in CCl (chloromethane) 83.6, C-H in NCCC=CC=O 90.2

CN(C)N1CCN(C(=O)O)CC1 + ClCl (chlorine) → CN(C)N1CCN(Cl)CC1 + O=C(O)Cl: ΔH 12.1 kcal/mol
  broken: N-C in CN(C)N1CCN(C(=O)O)CC1 97.9, Cl-Cl in ClCl (chlorine) 57.8
  formed: N-Cl in CN(C)N1CCN(Cl)CC1 59.5, C-Cl in O=C(O)Cl 84.1